Enthalpies of isomers (computed, isolated molecules, 298.15 K)

C14H29N3O (±0.03 eV):

{"isomer": "CC[C@H]1CC[C@H]([C@H](O)[C@@H]2CCCCN2)CN[C@@H]1N", "delta_h_relative_to_the_lowest_isomer_listed_ev": 0.000}
{"isomer": "CC(C)(C)[C@H]1C[C@H](N[C@@H]2C[C@H](NO)C2)CCCN1", "delta_h_relative_to_the_lowest_isomer_listed_ev": 2.381}

C18H23NO (±0.04 eV):

{"isomer": "CCOc1cc(C(C)C)ccc1N(C)c1ccccc1", "delta_h_relative_to_the_lowest_isomer_listed_ev": 0.000}
{"isomer": "C(=N/[C@H]1C[C@@H]2OCC[C@H]3CCCC[C@@]312)/c1ccccc1", "delta_h_relative_to_the_lowest_isomer_listed_ev": 0.824}

C7H11NO (±0.008 eV):

{"isomer": "NC/C(=C/C=O)C1CC1", "delta_h_relative_to_the_lowest_isomer_listed_ev": 0.000}
{"isomer": "NC/C(=C\\C=O)C1CC1", "delta_h_relative_to_the_lowest_isomer_listed_ev": 0.003}

C14H24S (±0.03 eV):

{"isomer": "C1CC[C@H]2[C@H](C1)CSC[C@H]1CCCC[C@@H]12", "delta_h_relative_to_the_lowest_isomer_listed_ev": 0.000}
{"isomer": "C1CC[C@H]2CCC[C@H]3SCCC[C@]23CC1", "delta_h_relative_to_the_lowest_isomer_listed_ev": 0.052}
{"isomer": "C1CC[C@H]2CCCC[C@@]23SCC[C@@H]3CC1", "delta_h_relative_to_the_lowest_isomer_listed_ev": 0.144}
{"isomer": "C1CCC[C@H]2C[C@@H]3SCC[C@@H]3C[C@@H]2CC1", "delta_h_relative_to_the_lowest_isomer_listed_ev": 0.168}
{"isomer": "C1CC[C@H]2CC[C@@H]3SCC[C@H]3C[C@H]2CC1", "delta_h_relative_to_the_lowest_isomer_listed_ev": 0.203}
{"isomer": "C1CC[C@H]2CCC[C@@]23CCCS[C@@H]3CC1", "delta_h_relative_to_the_lowest_isomer_listed_ev": 0.322}
{"isomer": "C1CC[C@H]2CCC[C@]23CSCC[C@@H]3CC1", "delta_h_relative_to_the_lowest_isomer_listed_ev": 0.442}
{"isomer": "C=C[C@H]1CC[C@H]2SCCCC[C@H]2[C@@H]1CC", "delta_h_relative_to_the_lowest_isomer_listed_ev": 0.824}

C11H13FN2O4 (±0.012 eV):

{"isomer": "O/N=C/c1cc(OC[C@]2(F)CCOCO2)ccn1", "delta_h_relative_to_the_lowest_isomer_listed_ev": 0.000}
{"isomer": "O/N=C\\c1cc(OC[C@]2(F)CCOCO2)ccn1", "delta_h_relative_to_the_lowest_isomer_listed_ev": 0.100}

C12H12S (±0.01 eV):

{"isomer": "CC#C/C=C\\[C@H]1C[C@@H]1c1cccs1", "delta_h_relative_to_the_lowest_isomer_listed_ev": 0.000}
{"isomer": "CC#C/C=C\\[C@H]1C[C@H]1c1cccs1", "delta_h_relative_to_the_lowest_isomer_listed_ev": 0.003}
{"isomer": "CC#C/C=C/[C@H]1C[C@@H]1c1cccs1", "delta_h_relative_to_the_lowest_isomer_listed_ev": 0.021}
{"isomer": "CC#C/C=C/[C@H]1C[C@H]1c1cccs1", "delta_h_relative_to_the_lowest_isomer_listed_ev": 0.029}